Distorted molecules: calculated positions (Å) and forces (eV/Å, ±0.009); atoms in the order of the SMILES, hydrogens last

## C1=C[C@H](c2cccs2)[C@@H]([C@@H]2CO2)CC1

Energy above the relaxed shape: 0.410 eV

| atom | x (Å) | y (Å) | z (Å) | Fx (eV/Å) | Fy (eV/Å) | Fz (eV/Å) |
| --- | --- | --- | --- | --- | --- | --- |
| C1 | -0.542 | -0.250 | -2.836 | -0.108 | -0.030 | -2.861 |
| C2 | -1.254 | -0.057 | -1.761 | 0.421 | -0.388 | 2.950 |
| C3 | -0.720 | -0.374 | -0.322 | 0.416 | 1.795 | -1.016 |
| C4 | -1.109 | 0.724 | 0.658 | -0.272 | -0.535 | -0.011 |
| C5 | -1.758 | 0.568 | 1.872 | 0.728 | 0.281 | -1.200 |
| C6 | -1.892 | 1.815 | 2.535 | -0.756 | -0.553 | 0.996 |
| C7 | -1.410 | 2.880 | 1.877 | 0.814 | -0.399 | -1.658 |
| S8 | -0.720 | 2.384 | 0.337 | -0.401 | -0.205 | 0.868 |
| C9 | 0.816 | -0.554 | -0.359 | -0.279 | 0.038 | -0.429 |
| C10 | 1.322 | -1.070 | 0.954 | -0.978 | -0.768 | -1.125 |
| C11 | 1.772 | -0.199 | 1.992 | 0.195 | -0.189 | 2.418 |
| O12 | 2.690 | -0.929 | 1.196 | 1.223 | 0.111 | -0.331 |
| C13 | 1.168 | -1.486 | -1.535 | 1.582 | -0.281 | 1.252 |
| C14 | 0.822 | -0.845 | -2.845 | 1.248 | 0.519 | -0.918 |
| H15 | -1.000 | -0.015 | -3.842 | 0.599 | -0.144 | 1.232 |
| H16 | -2.227 | 0.355 | -1.755 | -0.911 | 0.347 | -0.312 |
| H17 | -1.174 | -1.271 | 0.031 | -0.417 | -0.865 | 0.288 |
| H18 | -2.096 | -0.399 | 2.229 | 0.054 | 0.247 | 0.044 |
| H19 | -2.383 | 1.901 | 3.485 | -0.075 | 0.081 | 0.286 |
| H20 | -1.393 | 3.907 | 2.131 | -0.070 | 0.633 | 0.302 |
| H21 | 1.287 | 0.429 | -0.534 | -0.175 | -0.267 | -0.003 |
| H22 | 0.947 | -2.049 | 1.213 | -0.222 | -0.220 | 0.193 |
| H23 | 1.756 | 0.870 | 1.845 | 0.014 | 0.124 | 0.028 |
| H24 | 1.754 | -0.584 | 3.051 | -0.171 | 0.747 | -1.154 |
| H25 | 2.277 | -1.721 | -1.478 | -1.188 | 0.263 | -0.134 |
| H26 | 0.654 | -2.447 | -1.391 | -0.065 | 0.208 | -0.140 |
| H27 | 0.929 | -1.600 | -3.641 | -0.219 | 0.329 | 0.097 |
| H28 | 1.600 | -0.046 | -3.101 | -0.986 | -0.878 | 0.336 |

## [N-]=[N+]=NC(=O)c1cccc(CO)c1

Energy above the relaxed shape: 0.463 eV

| atom | x (Å) | y (Å) | z (Å) | Fx (eV/Å) | Fy (eV/Å) | Fz (eV/Å) |
| --- | --- | --- | --- | --- | --- | --- |
| N1 | 2.674 | -1.284 | 4.713 | -0.035 | 0.011 | -0.052 |
| N2 | 2.419 | -0.975 | 3.664 | 0.119 | -0.032 | 0.165 |
| N3 | 2.239 | -0.613 | 2.482 | 0.006 | -0.041 | 0.113 |
| C4 | 0.861 | -0.664 | 2.121 | 0.678 | 0.416 | -0.959 |
| O5 | -0.006 | -1.015 | 2.886 | 0.054 | 0.175 | -0.551 |
| C6 | 0.705 | -0.210 | 0.655 | -6.727 | -2.715 | 5.177 |
| C7 | 1.655 | 0.188 | -0.108 | 4.031 | 1.520 | -2.714 |
| C8 | 1.364 | 0.581 | -1.411 | -0.326 | 0.236 | -0.853 |
| C9 | 0.058 | 0.536 | -1.880 | 0.653 | 0.136 | -0.117 |
| C10 | -0.980 | 0.101 | -1.053 | -0.400 | -0.251 | 0.583 |
| C11 | -2.391 | 0.045 | -1.578 | -0.002 | -0.002 | -0.003 |
| O12 | -2.759 | 1.214 | -2.293 | -0.003 | -0.047 | -0.044 |
| C13 | -0.691 | -0.282 | 0.249 | 1.599 | 0.514 | -0.836 |
| H14 | 2.667 | 0.219 | 0.264 | 0.109 | 0.038 | -0.065 |
| H15 | 2.159 | 0.922 | -2.058 | -0.027 | -0.005 | -0.021 |
| H16 | -0.169 | 0.847 | -2.891 | 0.016 | -0.001 | 0.022 |
| H17 | -3.081 | -0.149 | -0.753 | 0.013 | 0.004 | -0.016 |
| H18 | -2.493 | -0.771 | -2.292 | 0.000 | 0.002 | -0.009 |
| H19 | -2.676 | 1.962 | -1.699 | 0.001 | 0.049 | 0.042 |
| H20 | -1.473 | -0.615 | 0.917 | 0.243 | -0.006 | 0.138 |